## Conformers, computed (gas phase, atoms numbered as in the SMILES, hydrogens last, ±0.4 kJ/mol)

### N#CCOC(=O)/C=C/c1ccco1

conformer	shape	ΔE (kJ/mol)
1	C2-C3-O4-C5 -180°; C3-O4-C5-O6 0°; O4-C5-C7-C8 -180°; C7-C8-C9-C10 -180°	0.00
2	C2-C3-O4-C5 80°; C3-O4-C5-O6 1°; O4-C5-C7-C8 -179°; C7-C8-C9-C10 -180°	0.08
3	C2-C3-O4-C5 -180°; C3-O4-C5-O6 0°; O4-C5-C7-C8 -1°; C7-C8-C9-C10 180°	2.05
4	C2-C3-O4-C5 -80°; C3-O4-C5-O6 -2°; O4-C5-C7-C8 -4°; C7-C8-C9-C10 179°	3.39
5	C2-C3-O4-C5 180°; C3-O4-C5-O6 0°; O4-C5-C7-C8 180°; C7-C8-C9-C10 0°	6.23

### N#CCOC(=O)/C=C\c1ccco1

conformer	shape	ΔE (kJ/mol)
1	C2-C3-O4-C5 -79°; C3-O4-C5-O6 -1°; O4-C5-C7-C8 -180°; C7-C8-C9-C10 2°	0.00
2	C2-C3-O4-C5 -76°; C3-O4-C5-O6 -1°; O4-C5-C7-C8 -176°; C7-C8-C9-C10 -1°	0.04
3	C2-C3-O4-C5 179°; C3-O4-C5-O6 1°; O4-C5-C7-C8 -180°; C7-C8-C9-C10 0°	0.40
4	C2-C3-O4-C5 -84°; C3-O4-C5-O6 -7°; O4-C5-C7-C8 -63°; C7-C8-C9-C10 172°	8.73
5	C2-C3-O4-C5 170°; C3-O4-C5-O6 8°; O4-C5-C7-C8 51°; C7-C8-C9-C10 -170°	14.64

### CC[C@@H]1CO[C@@](NO)(C(F)(F)F)N1

conformer	shape	ΔE (kJ/mol)
1	C1-C2-C3-C4 -179°; O5-C6-N7-O8 -70°; C6-N7-O8-H23 109°; O5-C6-C9-F10 -172°; hydrogen bond N13-H···O8 2.21 Å	0.00
2	C1-C2-C3-C4 -64°; O5-C6-N7-O8 -62°; C6-N7-O8-H23 -134°; O5-C6-C9-F10 58°	0.69
3	C1-C2-C3-C4 177°; O5-C6-N7-O8 -57°; C6-N7-O8-H23 -101°; O5-C6-C9-F10 172°	2.25
4	C1-C2-C3-C4 -66°; O5-C6-N7-O8 -57°; C6-N7-O8-H23 -100°; O5-C6-C9-F10 -67°	3.20
5	C1-C2-C3-C4 176°; O5-C6-N7-O8 -52°; C6-N7-O8-H23 51°; O5-C6-C9-F10 -63°; hydrogen bond O8-H···O5 2.19 Å	5.10